# Computed bond strengths of Oc1cccc2cc(S)[nH]c12 (isolated molecules, 298.15 K, some bonds left out, ±0.5 kcal/mol)

bond: radicals formed | bond dissociation enthalpy (kcal/mol)
- C-H: Oc1cccc2[c]c(S)[nH]c12 + [H] | 120.5
- C-H: Oc1cc[c]c2cc(S)[nH]c12 + [H] | 114.2
- C-H: Oc1[c]ccc2cc(S)[nH]c12 + [H] | 113.8
- C-H: Oc1c[c]cc2cc(S)[nH]c12 + [H] | 113.1
- C-S: Oc1cccc2c[c][nH]c12 + [SH] | 94.7
- N-H: Oc1cccc2c1[N]C(S)=C2 + [H] | 85.6
- O-H: [O]c1cccc2cc(S)[nH]c12 + [H] | 80.4
- S-H: Oc1cccc2cc([S])[nH]c12 + [H] | 72.5